Calculated acidities (isolated molecules, 298.15 K, ±0.6 kcal/mol)

CC(=O)Oc1cscc1Cc1ccccc1

ion formed: atom; deprotonation enthalpy (kcal/mol)
[CH2-]C(=O)Oc1cscc1Cc1ccccc1: C; 360.3

CC(=O)Oc1cscc1Cl

[CH2-]C(=O)Oc1cscc1Cl: C; 358.4